# Calculated conformers (isolated molecules, atoms numbered as in the SMILES, hydrogens last, machine-learned potential, ±0.4 kJ/mol)

## c1ccc(O[C@@H]2CC[C@@H]2c2cccs2)cc1

| conformer | shape | energy above the lowest (kJ/mol) |
| --- | --- | --- |
| 1 | C3-C4-O5-C6 3°; C4-O5-C6-C7 178°; C8-C9-C10-C11 154° | 0.0 |
| 2 | C3-C4-O5-C6 178°; C4-O5-C6-C7 -177°; C8-C9-C10-C11 -41° | 0.3 |
| 3 | C3-C4-O5-C6 -180°; C4-O5-C6-C7 176°; C8-C9-C10-C11 -48° | 2.8 |
| 4 | C3-C4-O5-C6 -177°; C4-O5-C6-C7 -80°; C8-C9-C10-C11 7° | 6.1 |

## c1ccc(O[C@@H]2CC[C@H]2c2cccs2)cc1

| conformer | shape | energy above the lowest (kJ/mol) |
| --- | --- | --- |
| 1 | C3-C4-O5-C6 -4°; C4-O5-C6-C7 -172°; C8-C9-C10-C11 -142° | 0.0 |
| 2 | C3-C4-O5-C6 -7°; C4-O5-C6-C7 -171°; C8-C9-C10-C11 42° | 1.9 |
| 3 | C3-C4-O5-C6 1°; C4-O5-C6-C7 -75°; C8-C9-C10-C11 140° | 5.9 |
| 4 | C3-C4-O5-C6 -178°; C4-O5-C6-C7 -76°; C8-C9-C10-C11 46° | 6.3 |
| 5 | C3-C4-O5-C6 -180°; C4-O5-C6-C7 173°; C8-C9-C10-C11 -138° | 9.0 |

## 2-cyclobutylfuran (c1coc(C2CCC2)c1)

| conformer | shape | energy above the lowest (kJ/mol) |
| --- | --- | --- |
| 1 | O3-C4-C5-C6 -52° | 0.0 |
| 2 | O3-C4-C5-C6 -172° | 5.0 |
| 3 | O3-C4-C5-C6 128° | 5.2 |
| 4 | O3-C4-C5-C6 -50° | 5.6 |
| 5 | O3-C4-C5-C6 11° | 9.3 |

## c1coc([C@@H]2CC[C@@H]2c2ccncc2)c1

| conformer | shape | energy above the lowest (kJ/mol) |
| --- | --- | --- |
| 1 | O3-C4-C5-C6 179°; C7-C8-C9-C10 146° | 0.0 |
| 2 | O3-C4-C5-C6 26°; C7-C8-C9-C10 -34° | 1.5 |
| 3 | O3-C4-C5-C6 35°; C7-C8-C9-C10 -7° | 2.4 |

## c1coc([C@@H]2CC[C@H]2c2ccncc2)c1

| conformer | shape | energy above the lowest (kJ/mol) |
| --- | --- | --- |
| 1 | O3-C4-C5-C6 53°; C7-C8-C9-C10 -16° | 0.0 |
| 2 | O3-C4-C5-C6 49°; C7-C8-C9-C10 -150° | 1.3 |
| 3 | O3-C4-C5-C6 -68°; C7-C8-C9-C10 130° | 4.1 |
| 4 | O3-C4-C5-C6 -128°; C7-C8-C9-C10 46° | 7.3 |